Calculated enthalpies of isomers of C8H11N7O (gas phase, 298.15 K, machine-learned potential, ±0.03 eV):

isomer: ΔH relative to the lowest isomer listed (eV)
NCN(Cn1cc(O)nn1)c1ccncn1: 0.000
CCc1nncnc1OCn1cnnc1N: 0.372